# Effects of one substituent (computed, isolated molecules, 298.15 K, ±0.5 kcal/mol)

## Bond dissociation enthalpy

{"substituent": "cyano", "molecule": "N#CCNC(=O)NCF", "product": "N#CC[NH] + O=[C]NCF", "bond_dissociation_enthalpy_kcal_per_mol": 95.5}
{"substituent": "ethynyl", "molecule": "C#CCNC(=O)NCF", "product": "C#CC[NH] + O=[C]NCF", "bond_dissociation_enthalpy_kcal_per_mol": 95.6}
{"substituent": "isopropyl", "molecule": "CC(C)CNC(=O)NCF", "product": "CC(C)C[NH] + O=[C]NCF", "bond_dissociation_enthalpy_kcal_per_mol": 95.6}
{"substituent": "methylthio", "molecule": "CSCNC(=O)NCF", "product": "CSC[NH] + O=[C]NCF", "bond_dissociation_enthalpy_kcal_per_mol": 96.2}
{"substituent": "methoxycarbonyl", "molecule": "COC(=O)CNC(=O)NCF", "product": "COC(=O)C[NH] + O=[C]NCF", "bond_dissociation_enthalpy_kcal_per_mol": 96.2}
{"substituent": "aminomethyl", "molecule": "NCCNC(=O)NCF", "product": "[NH]CCN + O=[C]NCF", "bond_dissociation_enthalpy_kcal_per_mol": 96.6}
{"substituent": "formyl", "molecule": "O=CCNC(=O)NCF", "product": "[NH]CC=O + O=[C]NCF", "bond_dissociation_enthalpy_kcal_per_mol": 96.8}
{"substituent": "methylsulfonyl", "molecule": "CS(=O)(=O)CNC(=O)NCF", "product": "CS(=O)(=O)C[NH] + O=[C]NCF", "bond_dissociation_enthalpy_kcal_per_mol": 97.7}

{"substituent": "cyanomethyl", "molecule": "C=COC(C=C)CC#N", "product": "[CH]=COC(C=C)CC#N + [H]", "bond_dissociation_enthalpy_kcal_per_mol": 112.4}
{"substituent": "trifluoromethyl", "molecule": "C=COC(C=C)C(F)(F)F", "product": "[CH]=COC(C=C)C(F)(F)F + [H]", "bond_dissociation_enthalpy_kcal_per_mol": 112.6}
{"substituent": "phenoxy", "molecule": "C=COC(C=C)Oc1ccccc1", "product": "[CH]=COC(C=C)Oc1ccccc1 + [H]", "bond_dissociation_enthalpy_kcal_per_mol": 112.8}
{"substituent": "4-pyridyl", "molecule": "C=COC(C=C)c1ccncc1", "product": "[CH]=COC(C=C)c1ccncc1 + [H]", "bond_dissociation_enthalpy_kcal_per_mol": 112.9}
{"substituent": "acetyl", "molecule": "C=COC(C=C)C(C)=O", "product": "[CH]=COC(C=C)C(C)=O + [H]", "bond_dissociation_enthalpy_kcal_per_mol": 113.2}
{"substituent": "2-hydroxyethyl", "molecule": "C=COC(C=C)CCO", "product": "[CH]=COC(C=C)CCO + [H]", "bond_dissociation_enthalpy_kcal_per_mol": 113.9}
{"substituent": "aminomethyl", "molecule": "C=COC(C=C)CN", "product": "[CH]=COC(C=C)CN + [H]", "bond_dissociation_enthalpy_kcal_per_mol": 113.9}
{"substituent": "methoxycarbonyl", "molecule": "C=COC(C=C)C(=O)OC", "product": "[CH]=COC(C=C)C(=O)OC + [H]", "bond_dissociation_enthalpy_kcal_per_mol": 113.9}

## Proton affinity

{"substituent": "ethynyl", "molecule": "C#CCC(N)CS(C)(=O)=O", "product": "C#CCC([NH3+])CS(C)(=O)=O", "proton_affinity_kcal_per_mol": 224.1}
{"substituent": "methyl", "molecule": "CCC(N)CS(C)(=O)=O", "product": "CCC([NH3+])CS(C)(=O)=O", "proton_affinity_kcal_per_mol": 224.7}
{"substituent": "ethyl", "molecule": "CCCC(N)CS(C)(=O)=O", "product": "CCCC([NH3+])CS(C)(=O)=O", "proton_affinity_kcal_per_mol": 225.5}
{"substituent": "vinyl", "molecule": "C=CCC(N)CS(C)(=O)=O", "product": "C=CCC([NH3+])CS(C)(=O)=O", "proton_affinity_kcal_per_mol": 225.6}
{"substituent": "carboxy", "molecule": "CS(=O)(=O)CC(N)CC(=O)O", "product": "CS(=O)(=O)CC([NH3+])CC(=O)O", "proton_affinity_kcal_per_mol": 225.8}
{"substituent": "cyclopropyl", "molecule": "CS(=O)(=O)CC(N)CC1CC1", "product": "CS(=O)(=O)CC([NH3+])CC1CC1", "proton_affinity_kcal_per_mol": 226.5}
{"substituent": "acetoxy", "molecule": "CC(=O)OCC(N)CS(C)(=O)=O", "product": "CC(=O)OCC([NH3+])CS(C)(=O)=O", "proton_affinity_kcal_per_mol": 228.2}
{"substituent": "aminomethyl", "molecule": "CS(=O)(=O)CC(N)CCN", "product": "CS(=O)(=O)CC([NH3+])CCN", "proton_affinity_kcal_per_mol": 235.5}